# Reaction energies (calculated, gas phase, 298.15 K, ±0.6 kcal/mol)

reaction: ΔH (kcal/mol); ΔG (kcal/mol)
- COC(O)C(=O)CO + C#N = COC(O)C(O)(C#N)CO: -14.1; -1.6
- COC(O)C(=O)CO + CO = COC(O)C(O)(CO)OC: -12.5; 1.7
- COC(O)C(=O)CO = COC(O)C(=O)C=O + [H][H]: 25.1; 16.2
- COC(O)C(=O)CO + [H][H] = COC(O)C(O)CO: -20.3; -10.2
- COC(O)C(=O)CO + O = COC(O)C(O)(O)CO: -9.7; 2.6
- COC(O)C(=O)CO + CN = CN=C(CO)C(O)OC + O: -1.8; -0.4
- COC(O)C(=O)CO + ClCl = COC(O)C(=O)C(O)Cl + Cl: -31.0; -30.2
- COC(O)C(=O)CO + C = COC(C)O + O=CCO: 6.3; 4.5
- COC(O)C(C)=O = COC(=O)C(C)=O + [H][H]: 7.7; -1.0
- COC(O)C(C)=O + [H][H] = COC(O)C(C)O: -17.7; -8.2
- COC(O)C(C)=O + ClCl = COC(O)(Cl)C(C)=O + Cl: -34.5; -33.5
- COC(O)C(C)=O + C#N = COC(O)C(C)(O)C#N: -13.3; -1.4
- COC(O)C(C)=O + NO = COC(O)C(C)=NO + O: -10.6; -9.2
- COC(O)C(C)=O + C = CC=O + COC(C)O: 7.2; 5.3
- COC(O)C(C)=O + ClCl = CC(=O)C(O)OCCl + Cl: -31.9; -31.2
- COC(O)C(C)=O + CN = CN=C(C)C(O)OC + O: -2.8; -1.9
- COCC(=O)C(O)OC(F)(F)F + ClCl = COC(Cl)C(=O)C(O)OC(F)(F)F + Cl: -29.4; -28.4
- COCC(=O)C(O)OC(F)(F)F + CN = CN=C(COC)C(O)OC(F)(F)F + O: -3.1; -1.8
- COCC(=O)C(O)OC(F)(F)F + CO = COCC(O)(OC)C(O)OC(F)(F)F: -11.8; 1.6
- COCC(=O)C(O)OC(F)(F)F + C#N = COCC(O)(C#N)C(O)OC(F)(F)F: -12.5; -1.0
- COCC(=O)C(O)OC(F)(F)F + O = COCC(O)(O)C(O)OC(F)(F)F: -10.1; 1.9
- COCC(=O)C(O)OC(F)(F)F + C = CC(O)OC(F)(F)F + COCC=O: 4.9; 1.9
- COCC(=O)C(O)OC(F)(F)F = COCC(=O)C(=O)OC(F)(F)F + [H][H]: 16.9; 8.2
- COCC(=O)C(O)OC(F)(F)F + [H][H] = COCC(O)C(O)OC(F)(F)F: -21.7; -12.4
- COCC(O)C(=O)CF + NO = COCC(O)C(CF)=NO + O: -10.4; -8.5
- COCC(O)C(=O)CF + ClCl = COCC(O)C(=O)C(F)Cl + Cl: -26.7; -25.8
- COCC(O)C(=O)CF + CO = COCC(O)C(O)(CF)OC: -10.9; 2.7
- COCC(O)C(=O)CF + C = COCC(C)O + O=CCF: 7.8; 5.2
- COCC(O)C(=O)CF + O = COCC(O)C(O)(O)CF: -10.4; 1.9
- COCC(O)C(=O)CF + C#N = COCC(O)C(O)(C#N)CF: -12.9; -0.8
- COCC(O)C(=O)CF = COCC(=O)C(=O)CF + [H][H]: 23.4; 14.4
- COCC(O)C(=O)CF + ClCl = COC(Cl)C(O)C(=O)CF + Cl: -32.4; -31.3